Computed forces (±0.009 eV/Å), one bond to hydrogen stretched or pressed. Atoms in the order of the SMILES, hydrogens last

| molecule | bond | relaxed length (Å) | length (Å) | force on H, away from its neighbour (eV/Å) | energy above the relaxed shape (eV) |
| --- | --- | --- | --- | --- | --- |
| C=C[C@@H](C[C@H](C=C)c1ccc(F)cc1)C(N)=O | C10–H29 | 1.080 | 1.404 | -4.841 | 1.054 |
| Nc1ccc(/C=C/[C@@H](O)[N+](=O)[O-])cc1 | C14–H24 | 1.082 | 0.951 | 6.682 | 0.383 |
| O=[N+]([O-])c1ccc([C@@H](O)/C=C\C2CC2)cc1 | C13–H25 | 1.079 | 0.949 | 6.699 | 0.381 |
| CN(/C=C\C1CC1)CC(F)(F)F | C3–H16 | 1.085 | 1.192 | -2.690 | 0.160 |
| C=C=Cc1ccc(C#N)cc1 | C5–H15 | 1.082 | 1.406 | -4.757 | 1.042 |
| Cc1ccc(CC(=O)/N=C/CC(=O)O)cc1 | C1–H17 | 1.088 | 1.413 | -4.529 | 0.994 |